# Computed bond dissociation enthalpies of COCC(C#N)CBr (gas phase, 298.15 K, machine-learned potential, ±0.02 eV)

bond,radicals formed,bond dissociation enthalpy (eV)
C-Br,[CH2]C(C#N)COC + bromine atom ([Br]),3.070
C-C,[CH2]OC + N#C[CH]CBr,3.407
C-C,COC[CH]C#N + [CH2]Br,3.543
C-O,methyl radical ([CH3]) + N#CC(C[O])CBr,3.679
C-O,methoxy radical (C[O]) + [CH2]C(C#N)CBr,3.790
C-H,COC[C](C#N)CBr + hydrogen atom ([H]),3.910
C-H,CO[CH]C(C#N)CBr + hydrogen atom ([H]),4.167
C-H,[CH2]OCC(C#N)CBr + hydrogen atom ([H]),4.221
C-H,COCC(C#N)[CH]Br + hydrogen atom ([H]),4.347
C-C,COC[CH]CBr + [C]#N,4.982